**Electron affinities of radicals (calculated, gas phase, 298.15 K, from a machine-learned potential, ±2 kJ/mol)**

{"radical": "C=CCC[C](C=C)S(C)=O", "anion": "C=CCC[C-](C=C)S(C)=O", "electron_affinity_kj_per_mol": 158.2}
{"radical": "[CH2]S(=O)C(C=C)CCC=C", "anion": "C=CCCC(C=C)S([CH2-])=O", "electron_affinity_kj_per_mol": 179.8}
{"radical": "COC[C](CC(C)C)C(=O)O", "anion": "COC[C-](CC(C)C)C(=O)O", "electron_affinity_kj_per_mol": 180.3}
{"radical": "COC(=O)[C](CO)Cc1ccc(F)cc1", "anion": "COC(=O)[C-](CO)Cc1ccc(F)cc1", "electron_affinity_kj_per_mol": 207.4}
{"radical": "[O]Cc1cocc1Cc1ccccc1", "anion": "[O-]Cc1cocc1Cc1ccccc1", "electron_affinity_kj_per_mol": 225.2}
{"radical": "COC(=O)C(C[O])Cc1ccc(F)cc1", "anion": "COC(=O)C(C[O-])Cc1ccc(F)cc1", "electron_affinity_kj_per_mol": 239.3}
{"radical": "COCC(CC(C)C)C([O])=O", "anion": "COCC(CC(C)C)C(=O)[O-]", "electron_affinity_kj_per_mol": 343.2}